**Calculated bond lengths and angles (isolated molecules, atoms numbered as in the SMILES, hydrogens last)**

COc1cnc(Cn2ccnc2C(C)(C)[C@@H](Cl)C#N)c(CO)c1:

bond	length (Å)
C1-O2	1.418
O2-C3	1.353
C3:C4	1.396
C4:N5	1.324
N5:C6	1.342
C6-C7	1.515
C7-N8	1.458
N8:C9	1.378
C9:C10	1.362
C10:N11	1.368
N11:C12	1.322
C12-C13	1.520
C13-C14	1.523
C13-C15	1.533
C13-C16	1.553
C16-Cl17	1.786
C16-C18	1.465
C18#N19	1.155
C6:C20	1.397
C20-C21	1.520
C21-O22	1.410
C20:C23	1.396
C23:C3	1.386
C12:N8	1.370
C1-H24	1.091
C1-H25	1.084
C1-H26	1.091
C4-H27	1.082
C7-H28	1.087
C7-H29	1.090
C9-H30	1.075
C10-H31	1.075
C14-H32	1.088
C14-H33	1.089
C14-H34	1.087
C15-H35	1.089
C15-H36	1.088
C15-H37	1.090
C16-H38	1.086
C21-H39	1.092
C21-H40	1.088
O22-H41	0.965
C23-H42	1.078

angle	value (degrees)
C1-O2-C3	116.5
O2-C3-C4	116.4
O2-C3-C23	125.3
C4-C3-C23	118.3
C3-C4-N5	122.5
C4-N5-C6	119.5
N5-C6-C7	111.4
N5-C6-C20	122.3
C7-C6-C20	126.3
C6-C7-N8	117.2
C7-N8-C9	121.5
C7-N8-C12	131.9
C9-N8-C12	106.5
N8-C9-C10	106.6

COc1cnc(/N=N/[C@@]2([C@@H](N)/C=N\O)C[C@H](SC)N2CCl)nc1:

bond	length (Å)
C1-O2	1.419
O2-C3	1.349
C3:C4	1.390
C4:N5	1.338
N5:C6	1.321
C6-N7	1.434
N7=N8	1.240
N8-C9	1.479
C9-C10	1.519
C10-N11	1.462
C10-C12	1.509
C12=N13	1.276
N13-O14	1.408
C9-C15	1.542
C15-C16	1.539
C16-S17	1.791
S17-C18	1.806
C16-N19	1.468
N19-C20	1.401
C20-Cl21	1.850
C6:N22	1.332
N22:C23	1.324
C23:C3	1.397
N19-C9	1.466
C1-H24	1.091
C1-H25	1.084
C1-H26	1.091
C4-H27	1.081
C10-H28	1.090
N11-H29	1.013
N11-H30	1.012
C12-H31	1.084
O14-H32	0.959
C15-H33	1.088
C15-H34	1.083
C16-H35	1.094
C18-H36	1.087
C18-H37	1.087
C18-H38	1.087
C20-H39	1.085
C20-H40	1.082
C23-H41	1.082

angle	value (degrees)
C1-O2-C3	116.5
O2-C3-C4	126.1
O2-C3-C23	117.1
C4-C3-C23	116.8
C3-C4-N5	121.4
C4-N5-C6	116.2
N5-C6-N7	118.9
N5-C6-N22	127.7
N7-C6-N22	113.4
C6-N7-N8	112.4
N7-N8-C9	114.2
N8-C9-C10	107.0
N8-C9-C15	116.9
N8-C9-N19	110.3

COc1cnc(NB(O)O[Si](C)(C)C)nn1:

bond	length (Å)
C1-O2	1.430
O2-C3	1.340
C3:C4	1.415
C4:N5	1.303
N5:C6	1.362
C6-N7	1.367
N7-B8	1.451
B8-O9	1.356
B8-O10	1.356
O10-Si11	1.661
Si11-C12	1.857
Si11-C13	1.858
Si11-C14	1.858
C6:N15	1.325
N15:N16	1.346
N16:C3	1.306
C1-H17	1.087
C1-H18	1.084
C1-H19	1.087
C4-H20	1.083
N7-H21	1.006
O9-H22	0.973
C12-H23	1.091
C12-H24	1.090
C12-H25	1.090
C13-H26	1.090
C13-H27	1.091
C13-H28	1.091
C14-H29	1.091
C14-H30	1.091
C14-H31	1.090

angle	value (degrees)
C1-O2-C3	115.6
O2-C3-C4	117.2
O2-C3-N16	121.1
C4-C3-N16	121.7
C3-C4-N5	120.6
C4-N5-C6	115.3
N5-C6-N7	116.2
N5-C6-N15	125.2
N7-C6-N15	118.6
C6-N7-B8	127.6
N7-B8-O9	121.5
N7-B8-O10	116.5
O9-B8-O10	122.0
B8-O10-Si11	129.6

COc1cnc(NC(C)=O)nn1:

bond	length (Å)
C1-O2	1.431
O2-C3	1.338
C3:C4	1.414
C4:N5	1.303
N5:C6	1.360
C6-N7	1.381
N7-C8	1.392
C8-C9	1.498
C8=O10	1.213
C6:N11	1.316
N11:N12	1.350
N12:C3	1.308
C1-H13	1.087
C1-H14	1.087
C1-H15	1.083
C4-H16	1.082
N7-H17	1.008
C9-H18	1.087
C9-H19	1.087
C9-H20	1.084

angle	value (degrees)
C1-O2-C3	115.8
O2-C3-C4	117.1
O2-C3-N12	121.2
C4-C3-N12	121.7
C3-C4-N5	120.3
C4-N5-C6	115.1
N5-C6-N7	112.9
N5-C6-N11	126.3
N7-C6-N11	120.7
C6-N7-C8	132.7
N7-C8-C9	119.4
N7-C8-O10	117.6
C9-C8-O10	123.0
C6-N11-N12	118.0

COc1cnc(O)c(NC(=O)[C@@H]2[C@H](N(C)C)[C@@H]2C(F)(F)F)c1:

bond	length (Å)
C1-O2	1.416
O2-C3	1.360
C3:C4	1.388
C4:N5	1.338
N5:C6	1.312
C6-O7	1.363
C6:C8	1.401
C8-N9	1.395
N9-C10	1.356
C10=O11	1.220
C10-C12	1.508
C12-C13	1.512
C13-N14	1.431
N14-C15	1.460
N14-C16	1.457
C13-C17	1.501
C17-C18	1.497
C18-F19	1.345
C18-F20	1.331
C18-F21	1.337
C8:C22	1.390
C22:C3	1.395
C17-C12	1.516
C1-H23	1.091
C1-H24	1.091
C1-H25	1.085
C4-H26	1.080
O7-H27	0.963
N9-H28	1.020
C12-H29	1.080
C13-H30	1.091
C15-H31	1.098
C15-H32	1.088
C15-H33	1.088
C16-H34	1.088
C16-H35	1.098
C16-H36	1.086
C17-H37	1.081
C22-H38	1.075

angle	value (degrees)
C1-O2-C3	116.5
O2-C3-C4	116.5
O2-C3-C22	124.1
C4-C3-C22	119.4
C3-C4-N5	122.2
C4-N5-C6	118.4
N5-C6-O7	118.3
N5-C6-C8	124.1
O7-C6-C8	117.6
C6-C8-N9	117.0
C6-C8-C22	117.7
N9-C8-C22	125.3
C8-N9-C10	126.9
N9-C10-O11	124.9

COc1cnc(OC)nn1:

bond	length (Å)
C1-O2	1.429
O2-C3	1.340
C3:C4	1.416
C4:N5	1.303
N5:C6	1.355
C6-O7	1.333
O7-C8	1.428
C6:N9	1.313
N9:N10	1.353
N10:C3	1.306
C1-H11	1.087
C1-H12	1.084
C1-H13	1.087
C4-H14	1.083
C8-H15	1.087
C8-H16	1.087
C8-H17	1.084

angle	value (degrees)
C1-O2-C3	115.6
O2-C3-C4	117.1
O2-C3-N10	121.1
C4-C3-N10	121.8
C3-C4-N5	120.5
C4-N5-C6	114.5
N5-C6-O7	113.3
N5-C6-N9	127.1
O7-C6-N9	119.6
C6-O7-C8	116.0
C6-N9-N10	117.9
N9-N10-C3	118.1